Calculated positions (Å), relaxed molecules. Atoms in the order of the SMILES, hydrogens last

## C=C(CO/C=C\Cc1ccccc1)C(=O)O

atom x y z
C1 1.75 -2.17 2.15
C2 2.72 -1.35 1.75
C3 2.53 -0.27 0.72
O4 1.19 -0.17 0.28
C5 0.37 0.53 1.12
C6 -0.96 0.47 1.01
C7 -1.68 -0.37 -0.01
C8 -2.15 0.45 -1.19
C9 -1.22 1.04 -2.04
C10 -1.63 1.80 -3.13
C11 -2.99 1.98 -3.38
C12 -3.93 1.41 -2.53
C13 -3.51 0.64 -1.44
C14 4.10 -1.43 2.28
O15 4.99 -0.69 1.94
O16 4.29 -2.42 3.17
H17 0.76 -2.08 1.75
H18 1.95 -2.93 2.89
H19 2.88 0.69 1.12
H20 3.13 -0.48 -0.16
H21 0.87 1.15 1.85
H22 -1.53 1.11 1.67
H23 -2.55 -0.84 0.46
H24 -1.02 -1.16 -0.36
H25 -0.16 0.89 -1.85
H26 -0.90 2.24 -3.79
H27 -3.31 2.57 -4.22
H28 -4.98 1.55 -2.71
H29 -4.24 0.19 -0.79
H30 5.22 -2.36 3.43

Bonds of each atom but hydrogen, with their lengths:
C1: C2 1.33, H17 1.07, H18 1.08
C2: C1 1.33, C3 1.50, C14 1.48
C3: C2 1.50, O4 1.41, H19 1.10, H20 1.09
O4: C3 1.41, C5 1.37
C5: O4 1.37, C6 1.34, H21 1.08
C6: C5 1.34, C7 1.50, H22 1.08
C7: C6 1.50, C8 1.51, H23 1.09, H24 1.09
C8: C7 1.51, C9 1.39, C13 1.40
C9: C8 1.39, C10 1.39, H25 1.09
C10: C9 1.39, C11 1.39, H26 1.08
C11: C10 1.39, C12 1.39, H27 1.08
C12: C11 1.39, C13 1.40, H28 1.07
C13: C8 1.40, C12 1.40, H29 1.08
C14: C2 1.48, O15 1.21, O16 1.34
O15: C14 1.21
O16: C14 1.34, H30 0.97

C5=C6 Z: O4 and C7 on the same side

## [C-]#[N+]CCc1ccccc1

atom x y z
C1 -3.99 0.95 2.28
N2 -3.08 0.44 1.75
C3 -1.96 -0.13 1.08
C4 -0.99 0.96 0.62
C5 0.19 0.35 -0.08
C6 0.16 0.13 -1.46
C7 1.24 -0.47 -2.10
C8 2.36 -0.86 -1.38
C9 2.39 -0.65 0.00
C10 1.32 -0.05 0.64
H11 -1.46 -0.81 1.77
H12 -2.32 -0.70 0.23
H13 -1.52 1.64 -0.04
H14 -0.66 1.53 1.49
H15 -0.70 0.44 -2.03
H16 1.21 -0.63 -3.17
H17 3.20 -1.32 -1.88
H18 3.26 -0.94 0.57
H19 1.35 0.12 1.71

Bonds of each atom but hydrogen, with their lengths:
C1: N2 1.17
N2: C1 1.17, C3 1.42
C3: N2 1.42, C4 1.53, H11 1.09, H12 1.08
C4: C3 1.53, C5 1.50, H13 1.09, H14 1.09
C5: C4 1.50, C6 1.40, C10 1.40
C6: C5 1.40, C7 1.39, H15 1.08
C7: C6 1.39, C8 1.39, H16 1.08
C8: C7 1.39, C9 1.40, H17 1.08
C9: C8 1.40, C10 1.38, H18 1.08
C10: C5 1.40, C9 1.38, H19 1.08

## O=C(S)CC(=O)CO

atom x y z
O1 -1.53 -0.63 0.67
C2 -0.40 -0.99 0.93
S3 0.00 -1.86 2.42
C4 0.79 -0.73 0.04
C5 0.93 0.77 -0.23
O6 1.81 1.41 0.28
C7 -0.08 1.42 -1.15
O8 -0.93 0.53 -1.82
H9 -1.26 -1.87 2.86
H10 1.71 -1.08 0.50
H11 0.61 -1.25 -0.90
H12 0.48 1.98 -1.90
H13 -0.64 2.15 -0.55
H14 -1.51 0.13 -1.16

Bonds of each atom but hydrogen, with their lengths:
O1: C2 1.21
C2: O1 1.21, S3 1.77, C4 1.51
S3: C2 1.77, H9 1.33
C4: C2 1.51, C5 1.53, H10 1.09, H11 1.09
C5: C4 1.53, O6 1.20, C7 1.51
O6: C5 1.20
C7: C5 1.51, O8 1.40, H12 1.09, H13 1.10
O8: C7 1.40, H14 0.97

## CCC(O)(O)Cc1ccccc1

atom x y z
C1 0.43 -1.93 -3.21
C2 1.19 -1.27 -2.06
C3 0.29 -0.55 -1.08
O4 -0.49 0.45 -1.72
O5 -0.56 -1.52 -0.51
C6 1.10 0.19 -0.01
C7 0.26 0.73 1.10
C8 -0.42 1.94 0.97
C9 -1.23 2.42 1.99
C10 -1.39 1.69 3.16
C11 -0.72 0.48 3.31
C12 0.10 0.00 2.28
H13 -0.31 -2.63 -2.83
H14 -0.07 -1.19 -3.83
H15 1.12 -2.48 -3.85
H16 1.75 -2.03 -1.51
H17 1.91 -0.55 -2.45
H18 -1.10 -0.01 -2.30
H19 -1.05 -1.10 0.20
H20 1.83 -0.52 0.39
H21 1.65 0.99 -0.51
H22 -0.31 2.51 0.05
H23 -1.75 3.36 1.87
H24 -2.02 2.06 3.95
H25 -0.83 -0.10 4.22
H26 0.62 -0.93 2.40

Bonds of each atom but hydrogen, with their lengths:
C1: C2 1.53, H13 1.09, H14 1.09, H15 1.09
C2: C1 1.53, C3 1.51, H16 1.09, H17 1.09
C3: C2 1.51, O4 1.42, O5 1.41, C6 1.53
O4: C3 1.42, H18 0.96
O5: C3 1.41, H19 0.96
C6: C3 1.53, C7 1.49, H20 1.09, H21 1.09
C7: C6 1.49, C8 1.39, C12 1.40
C8: C7 1.39, C9 1.39, H22 1.09
C9: C8 1.39, C10 1.39, H23 1.08
C10: C9 1.39, C11 1.39, H24 1.08
C11: C10 1.39, C12 1.40, H25 1.08
C12: C7 1.40, C11 1.40, H26 1.07

## C=C(/C=C/SC)Oc1ccccc1

atom x y z
C1 -0.02 0.92 2.12
C2 -0.45 0.03 1.20
C3 -1.34 -1.07 1.52
C4 -1.77 -1.96 0.62
S5 -2.94 -3.20 1.00
C6 -2.50 -4.41 -0.26
O7 -0.10 0.06 -0.12
C8 0.76 1.06 -0.53
C9 0.23 2.26 -0.99
C10 1.10 3.24 -1.46
C11 2.47 3.03 -1.45
C12 2.98 1.82 -0.99
C13 2.13 0.83 -0.53
H14 0.64 1.73 1.87
H15 -0.36 0.81 3.13
H16 -1.66 -1.14 2.56
H17 -1.45 -1.90 -0.41
H18 -1.51 -4.82 -0.08
H19 -2.56 -3.97 -1.25
H20 -3.24 -5.21 -0.19
H21 -0.84 2.40 -0.98
H22 0.70 4.18 -1.82
H23 3.14 3.79 -1.82
H24 4.05 1.65 -0.99
H25 2.50 -0.12 -0.16

Bonds of each atom but hydrogen, with their lengths:
C1: C2 1.35, H14 1.07, H15 1.07
C2: C1 1.35, C3 1.45, O7 1.37
C3: C2 1.45, C4 1.34, H16 1.09
C4: C3 1.34, S5 1.75, H17 1.08
S5: C4 1.75, C6 1.80
C6: S5 1.80, H18 1.09, H19 1.09, H20 1.09
O7: C2 1.37, C8 1.38
C8: O7 1.38, C9 1.39, C13 1.39
C9: C8 1.39, C10 1.39, H21 1.08
C10: C9 1.39, C11 1.39, H22 1.08
C11: C10 1.39, C12 1.39, H23 1.08
C12: C11 1.39, C13 1.38, H24 1.08
C13: C8 1.39, C12 1.38, H25 1.08

C3=C4 E: C2 and S5 on opposite sides

## O=C(N[SiH3])NBr

atom x y z
O1 1.21 1.17 0.47
C2 0.21 0.88 -0.17
N3 -0.30 -0.38 -0.18
Si4 0.53 -1.61 0.74
N5 -0.37 1.85 -1.00
Br6 -2.19 1.74 -1.39
H7 -1.12 -0.55 -0.74
H8 0.56 -1.25 2.17
H9 -0.28 -2.82 0.53
H10 1.89 -1.81 0.23
H11 -0.15 2.77 -0.66

Bonds of each atom but hydrogen, with their lengths:
O1: C2 1.22
C2: O1 1.22, N3 1.36, N5 1.40
N3: C2 1.36, Si4 1.75, H7 1.01
Si4: N3 1.75, H8 1.47, H9 1.47, H10 1.47
N5: C2 1.40, Br6 1.86, H11 1.01
Br6: N5 1.86

## NCC(=O)CC(=O)CN

atom x y z
N1 0.17 0.84 3.20
C2 -0.66 0.75 2.02
C3 0.02 1.07 0.70
O4 1.16 1.46 0.63
C5 -0.81 0.81 -0.55
C6 -0.47 -0.60 -1.00
O7 -1.00 -1.57 -0.50
C8 0.61 -0.72 -2.06
N9 1.05 -2.05 -2.38
H10 0.65 1.73 3.21
H11 0.90 0.14 3.15
H12 -1.09 -0.25 1.93
H13 -1.51 1.43 2.11
H14 -0.54 1.54 -1.30
H15 -1.88 0.85 -0.33
H16 0.21 -0.23 -2.96
H17 1.45 -0.10 -1.74
H18 0.24 -2.64 -2.57
H19 1.49 -2.47 -1.57

Bonds of each atom but hydrogen, with their lengths:
N1: C2 1.45, H10 1.01, H11 1.01
C2: N1 1.45, C3 1.52, H12 1.09, H13 1.09
C3: C2 1.52, O4 1.21, C5 1.52
O4: C3 1.21
C5: C3 1.52, C6 1.52, H14 1.08, H15 1.09
C6: C5 1.52, O7 1.21, C8 1.52
O7: C6 1.21
C8: C6 1.52, N9 1.44, H16 1.10, H17 1.09
N9: C8 1.44, H18 1.02, H19 1.01

## C=C(C=O)CO/C=C/C(C)C

atom x y z
C1 -0.78 2.58 -0.76
C2 0.39 2.19 -1.26
C3 0.58 2.24 -2.72
O4 1.61 1.91 -3.27
C5 1.57 1.73 -0.45
O6 1.29 1.63 0.93
C7 0.66 0.50 1.35
C8 0.17 -0.50 0.61
C9 -0.48 -1.70 1.22
C10 0.33 -2.97 0.92
C11 -1.91 -1.85 0.71
H12 -0.97 2.56 0.31
H13 -1.57 2.91 -1.41
H14 -0.28 2.61 -3.30
H15 2.37 2.46 -0.54
H16 1.94 0.78 -0.84
H17 0.59 0.49 2.43
H18 0.23 -0.47 -0.47
H19 -0.51 -1.56 2.31
H20 0.39 -3.13 -0.16
H21 -0.15 -3.85 1.36
H22 1.34 -2.89 1.31
H23 -1.92 -1.97 -0.37
H24 -2.39 -2.73 1.15
H25 -2.51 -0.98 0.96

Bonds of each atom but hydrogen, with their lengths:
C1: C2 1.33, H12 1.09, H13 1.07
C2: C1 1.33, C3 1.47, C5 1.50
C3: C2 1.47, O4 1.21, H14 1.10
O4: C3 1.21
C5: C2 1.50, O6 1.41, H15 1.09, H16 1.09
O6: C5 1.41, C7 1.36
C7: O6 1.36, C8 1.34, H17 1.08
C8: C7 1.34, C9 1.49, H18 1.08
C9: C8 1.49, C10 1.54, C11 1.53, H19 1.10
C10: C9 1.54, H20 1.09, H21 1.09, H22 1.09
C11: C9 1.53, H23 1.09, H24 1.09, H25 1.09

C7=C8 E: O6 and C9 on opposite sides